## Electron affinities of radicals (calculated, isolated molecules, 298.15 K, ±0.5 kcal/mol)

radical: anion; electron affinity (kcal/mol)
CCNS(=O)(=O)[CH]OC: CCNS(=O)(=O)[CH-]OC; 42.4
CNc1ccncc1[O]: CNc1ccncc1[O-]; 49.8
C[N]c1ccncc1O: C[N-]c1ccncc1O; 52.5
[O]COCC(F)(F)F: [O-]COCC(F)(F)F; 64.1
C#CCC([O])(O)C1CO1: C#CCC([O-])(O)C1CO1; 67.6
CC[N]S(=O)(=O)COC: CC[N-]S(=O)(=O)COC; 69.3
[C]#CCC(O)(O)C1CO1: [C-]#CCC(O)(O)C1CO1; 78.4